# Calculated enthalpies of homolysis of NCc1ccc(Cl)cn1 (isolated molecules, 298.15 K, ±2 kJ/mol)

bond	radicals formed	enthalpy of homolysis (kJ/mol)
C-N	amino radical ([NH2]) + [CH2]c1ccc(Cl)cn1	312
C-C	[CH2]N + Clc1cc[c]nc1	390
C-Cl	NCc1cc[c]cn1 + chlorine atom ([Cl])	405
N-H	[NH]Cc1ccc(Cl)cn1 + hydrogen atom ([H])	416
C-H	N[CH]c1ccc(Cl)cn1 + hydrogen atom ([H])	319
C-H	NCc1[c]cc(Cl)cn1 + hydrogen atom ([H])	473
C-H	NCc1c[c]c(Cl)cn1 + hydrogen atom ([H])	475
C-H	NCc1ccc(Cl)[c]n1 + hydrogen atom ([H])	453